## Bond dissociation enthalpies, computed (isolated molecules, 298.15 K, from a machine-learned potential, ±0.5 kcal/mol)

### COC1CCCC1C(C)C

| bond | radicals formed | bond dissociation enthalpy (kcal/mol) |
| --- | --- | --- |
| C-O | methyl radical, [CH3] + CC(C)C1CCCC1[O] | 83.1 |
| C-O | methoxy radical, C[O] + CC(C)C1[CH]CCC1 | 84.6 |
| C-C | COC1[CH]CCC1 + isopropyl radical, C[CH]C | 85.8 |
| C-C | C[CH]C1CCCC1OC + methyl radical, [CH3] | 88.0 |
| C-H | CO[C]1CCCC1C(C)C + hydrogen atom, [H] | 95.1 |
| C-H | [CH2]OC1CCCC1C(C)C + hydrogen atom, [H] | 95.7 |
| C-H | COC1CCC[C]1C(C)C + hydrogen atom, [H] | 96.3 |
| C-H | COC1C[CH]CC1C(C)C + hydrogen atom, [H] | 96.8 |
| C-H | COC1CCCC1[C](C)C + hydrogen atom, [H] | 97.4 |
| C-H | COC1CC[CH]C1C(C)C + hydrogen atom, [H] | 97.4 |
| C-H | COC1[CH]CCC1C(C)C + hydrogen atom, [H] | 97.5 |
| C-H | [CH2]C(C)C1CCCC1OC + hydrogen atom, [H] | 102.0 |

### CN(C)C1CCC(=O)C(Br)C1

| bond | radicals formed | bond dissociation enthalpy (kcal/mol) |
| --- | --- | --- |
| C-Br | CN(C)C1C[CH]C(=O)CC1 + bromine atom, [Br] | 61.5 |
| C-N | methyl radical, [CH3] + C[N]C1CCC(=O)C(Br)C1 | 76.9 |
| C-N | C[N]C + O=C1CC[CH]CC1Br | 77.9 |
| C-H | CN(C)C1CCC(=O)[C](Br)C1 + hydrogen atom, [H] | 88.7 |
| C-H | CN(C)C1C[CH]C(=O)C(Br)C1 + hydrogen atom, [H] | 91.5 |
| C-H | [CH2]N(C)C1CCC(=O)C(Br)C1 + hydrogen atom, [H] | 91.6 |
| C-H | CN(C)[C]1CCC(=O)C(Br)C1 + hydrogen atom, [H] | 92.4 |
| C-H | CN(C)C1[CH]C(Br)C(=O)CC1 + hydrogen atom, [H] | 95.1 |
| C-H | CN(C)C1[CH]CC(=O)C(Br)C1 + hydrogen atom, [H] | 98.6 |

### O=C(OC1Cc2ncnc(Br)c2CO1)c1ccc2c(c1)NCC2

| bond | radicals formed | bond dissociation enthalpy (kcal/mol) |
| --- | --- | --- |
| C-Br | O=C(OC1Cc2ncn[c]c2CO1)c1ccc2c(c1)NCC2 + bromine atom, [Br] | 77.6 |
| C-H | O=C(OC1Cc2ncnc(Br)c2[CH]O1)c1ccc2c(c1)NCC2 + hydrogen atom, [H] | 83.3 |
| C-H | O=C(OC1Cc2ncnc(Br)c2CO1)c1ccc2c(c1)NC[CH]2 + hydrogen atom, [H] | 83.5 |
| N-H | O=C(OC1Cc2ncnc(Br)c2CO1)c1ccc2c(c1)[N]CC2 + hydrogen atom, [H] | 85.6 |
| C-H | O=C(OC1Cc2ncnc(Br)c2CO1)c1ccc2c(c1)N[CH]C2 + hydrogen atom, [H] | 90.7 |
| C-H | O=C(OC1[CH]c2ncnc(Br)c2CO1)c1ccc2c(c1)NCC2 + hydrogen atom, [H] | 91.2 |
| C-O | [O]C(=O)c1ccc2c(c1)NCC2 + Brc1ncnc2c1CO[CH]C2 | 92.1 |
| C-O | O=[C]c1ccc2c(c1)NCC2 + [O]C1Cc2ncnc(Br)c2CO1 | 98.8 |
| C-H | O=C(O[C]1Cc2ncnc(Br)c2CO1)c1ccc2c(c1)NCC2 + hydrogen atom, [H] | 99.4 |
| C-C | O=[C]OC1Cc2ncnc(Br)c2CO1 + [c]1ccc2c(c1)NCC2 | 108.6 |
| C-H | O=C(OC1Cc2n[c]nc(Br)c2CO1)c1ccc2c(c1)NCC2 + hydrogen atom, [H] | 109.5 |
| C-H | O=C(OC1Cc2ncnc(Br)c2CO1)c1c[c]c2c(c1)NCC2 + hydrogen atom, [H] | 113.0 |
| C-H | O=C(OC1Cc2ncnc(Br)c2CO1)c1[c]cc2c(c1)NCC2 + hydrogen atom, [H] | 114.2 |
| C-H | O=C(OC1Cc2ncnc(Br)c2CO1)c1[c]c2c(cc1)CCN2 + hydrogen atom, [H] | 114.7 |

### O=S(=O)(Nc1cc2cnncc2nn1)c1ccnnn1

| bond | radicals formed | bond dissociation enthalpy (kcal/mol) |
| --- | --- | --- |
| N-S | O=[S](=O)c1ccnnn1 + [NH]c1cc2cnncc2nn1 | 66.8 |
| C-S | O=[S](=O)Nc1cc2cnncc2nn1 + [c]1ccnnn1 | 76.2 |
| N-H | O=S(=O)([N]c1cc2cnncc2nn1)c1ccnnn1 + hydrogen atom, [H] | 100.8 |
| C-H | O=S(=O)(Nc1cc2[c]nncc2nn1)c1ccnnn1 + hydrogen atom, [H] | 107.5 |
| C-N | [NH]S(=O)(=O)c1ccnnn1 + [c]1cc2cnncc2nn1 | 107.6 |
| C-H | O=S(=O)(Nc1cc2cnncc2nn1)c1c[c]nnn1 + hydrogen atom, [H] | 108.6 |
| C-H | O=S(=O)(Nc1cc2cnn[c]c2nn1)c1ccnnn1 + hydrogen atom, [H] | 108.9 |
| C-H | O=S(=O)(Nc1[c]c2cnncc2nn1)c1ccnnn1 + hydrogen atom, [H] | 114.5 |
| C-H | O=S(=O)(Nc1cc2cnncc2nn1)c1[c]cnnn1 + hydrogen atom, [H] | 114.6 |

### C=Cc1cc(C(=O)OC)cc(C2CC2)c1

| bond | radicals formed | bond dissociation enthalpy (kcal/mol) |
| --- | --- | --- |
| C-O | C=Cc1cc(C([O])=O)cc(C2CC2)c1 + methyl radical, [CH3] | 87.3 |
| C-H | C=Cc1cc([C]2CC2)cc(C(=O)OC)c1 + hydrogen atom, [H] | 98.0 |
| C-H | [CH2]OC(=O)c1cc(C=C)cc(C2CC2)c1 + hydrogen atom, [H] | 99.2 |
| C-O | C=Cc1cc([C]=O)cc(C2CC2)c1 + methoxy radical, C[O] | 100.4 |
| C-H | C=[C]c1cc(C(=O)OC)cc(C2CC2)c1 + hydrogen atom, [H] | 103.5 |
| C-C | C=Cc1c[c]cc(C2CC2)c1 + CO[C]=O | 107.9 |
| C-H | C=Cc1cc(C(=O)OC)cc(C2[CH]C2)c1 + hydrogen atom, [H] | 108.3 |
| C-H | [CH]=Cc1cc(C(=O)OC)cc(C2CC2)c1 + hydrogen atom, [H] | 111.9 |
| C-H | C=Cc1[c]c(C2CC2)cc(C(=O)OC)c1 + hydrogen atom, [H] | 113.1 |
| C-C | C=Cc1c[c]cc(C(=O)OC)c1 + [CH]1CC1 | 113.2 |
| C-H | C=Cc1cc(C(=O)OC)[c]c(C2CC2)c1 + hydrogen atom, [H] | 113.5 |
| C-H | C=Cc1[c]c(C(=O)OC)cc(C2CC2)c1 + hydrogen atom, [H] | 113.5 |
| C-C | vinyl radical, [CH]=C + COC(=O)c1c[c]cc(C2CC2)c1 | 116.0 |

### CSC1CC([N+](=O)[O-])CO1

| bond | radicals formed | bond dissociation enthalpy (kcal/mol) |
| --- | --- | --- |
| C-N | CSC1C[CH]CO1 + O=[N+][O-] | 59.9 |
| C-S | C[S] + O=[N+]([O-])C1C[CH]OC1 | 71.4 |
| C-S | methyl radical, [CH3] + O=[N+]([O-])C1COC([S])C1 | 76.0 |
| C-H | CS[C]1CC([N+](=O)[O-])CO1 + hydrogen atom, [H] | 93.5 |
| C-H | CSC1CC([N+](=O)[O-])[CH]O1 + hydrogen atom, [H] | 93.7 |
| C-H | CSC1C[C]([N+](=O)[O-])CO1 + hydrogen atom, [H] | 95.0 |
| C-H | [CH2]SC1CC([N+](=O)[O-])CO1 + hydrogen atom, [H] | 95.2 |
| C-H | CSC1[CH]C([N+](=O)[O-])CO1 + hydrogen atom, [H] | 98.9 |

### CNc1cncc(F)c1

| bond | radicals formed | bond dissociation enthalpy (kcal/mol) |
| --- | --- | --- |
| C-N | methyl radical, [CH3] + [NH]c1cncc(F)c1 | 73.5 |
| N-H | C[N]c1cncc(F)c1 + hydrogen atom, [H] | 89.3 |
| C-H | [CH2]Nc1cncc(F)c1 + hydrogen atom, [H] | 91.7 |
| C-N | C[NH] + Fc1c[c]cnc1 | 101.4 |
| C-H | CNc1[c]ncc(F)c1 + hydrogen atom, [H] | 106.9 |
| C-H | CNc1cn[c]c(F)c1 + hydrogen atom, [H] | 109.4 |
| C-H | CNc1[c]c(F)cnc1 + hydrogen atom, [H] | 115.2 |
| C-F | CNc1c[c]cnc1 + fluorine atom, [F] | 125.6 |